Tautomeric equilibria, calculated (gas phase, 298.15 K, ±1.5 kJ/mol):

tautomer A,tautomer B,ΔH (A to B) (kJ/mol),ΔG (A to B) (kJ/mol)
CC(=O)CC(=S)CO,CC(=O)C=C(S)CO,-8.3,-10.3
CC(=O)CC(=S)CO,C=C(O)CC(S)=CO,30.7,30.6
CC(=O)CC(=S)CO,CC(=O)CC(S)=CO,-13.9,-16.0
CC(=O)CC(=S)CO,C=C(O)CC(=S)CO,54.4,56.2
CC(=O)NCC=S,C=C(O)NCC=S,111.2,113.9
CC(=O)NCC=S,CC(O)=NC=CS,28.8,29.8
CC(=O)NCC=S,C=C(O)NC=CS,82.2,82.3
CC(=O)NCC=S,CC(O)=NCC=S,61.6,62.4
CC(=O)OC(=S)CS,C=C(O)OC(=S)CS,78.7,81.2
CC(=O)OC(=S)CS,C=C(O)OC(S)C=S,134.8,136.2
CC(=O)OC(=S)CS,CC(=O)OC(S)C=S,20.0,19.2
CC(=O)OC(=S)CS,C=C(O)OC(S)=CS,111.5,112.4